Computed positions (Å), molecules relaxed and distorted. Atoms in the order of the SMILES, hydrogens last

C/N=C(\Cc1ccc(F)cc1)OC

Relaxed:
atom x y z
C1 -2.29 -1.16 0.43
N2 -1.05 -1.87 0.64
C3 -0.04 -1.24 1.06
C4 0.08 0.22 1.41
C5 0.26 1.07 0.17
C6 -0.66 2.05 -0.17
C7 -0.50 2.84 -1.30
C8 0.61 2.62 -2.10
F9 0.77 3.37 -3.20
C10 1.55 1.65 -1.80
C11 1.37 0.88 -0.66
O12 1.15 -1.86 1.22
C13 1.17 -3.24 0.86
H14 -3.11 -1.87 0.41
H15 -2.27 -0.64 -0.53
H16 -2.50 -0.42 1.21
H17 0.94 0.34 2.07
H18 -0.81 0.55 1.94
H19 -1.53 2.21 0.47
H20 -1.21 3.61 -1.57
H21 2.40 1.51 -2.45
H22 2.09 0.11 -0.41
H23 2.19 -3.57 1.03
H24 0.90 -3.36 -0.19
H25 0.48 -3.81 1.47

0.51 eV higher:
atom x y z
C1 -2.27 -1.18 0.43
N2 -1.07 -1.91 0.63
C3 -0.01 -1.24 1.08
C4 0.11 0.28 1.43
C5 0.29 1.09 0.17
C6 -0.65 2.04 -0.15
C7 -0.53 2.83 -1.31
C8 0.60 2.59 -2.09
F9 0.76 3.41 -3.20
C10 1.53 1.63 -1.83
C11 1.37 0.88 -0.65
O12 1.14 -1.91 1.24
C13 1.18 -3.22 0.89
H14 -3.10 -1.89 0.41
H15 -2.28 -0.61 -0.53
H16 -2.53 -0.42 1.24
H17 0.95 0.32 2.07
H18 -0.83 0.56 1.95
H19 -1.52 2.22 0.48
H20 -1.21 3.62 -1.54
H21 2.42 1.53 -2.47
H22 2.11 0.12 -0.45
H23 2.17 -3.53 1.00
H24 0.89 -3.39 -0.15
H25 0.48 -3.84 1.46

CC#C[C@@H]1COC(=O)C1

6.40 eV higher:
atom x y z
C1 -2.78 -0.82 -1.97
C2 -1.59 -0.32 -1.46
C3 -0.52 -0.08 -0.70
C4 0.77 0.42 -0.10
C5 1.66 -0.70 0.29
O6 2.46 -0.30 1.41
C7 1.75 0.70 1.96
O8 2.21 1.26 3.07
C9 0.45 1.21 1.11
H10 -2.80 -0.15 -3.08
H11 -3.40 -0.58 -1.33
H12 -2.44 -1.56 -2.25
H13 1.19 1.18 -0.62
H14 1.10 -1.52 0.41
H15 2.41 -1.10 -0.31
H16 -0.26 0.68 1.78
H17 0.38 2.15 1.40

Relaxed:
atom x y z
C1 -2.72 -0.73 -2.02
C2 -1.50 -0.32 -1.33
C3 -0.49 0.03 -0.76
C4 0.71 0.43 -0.05
C5 1.62 -0.75 0.31
O6 2.41 -0.29 1.41
C7 1.77 0.72 2.06
O8 2.21 1.23 3.05
C9 0.49 1.05 1.33
H10 -2.83 -0.19 -2.96
H11 -3.59 -0.54 -1.41
H12 -2.69 -1.80 -2.25
H13 1.28 1.14 -0.66
H14 1.04 -1.61 0.62
H15 2.30 -1.03 -0.49
H16 -0.33 0.55 1.84
H17 0.30 2.12 1.33